Computed proton affinities of N#CCNC(=O)CCl (gas phase, 298.15 K, from a machine-learned potential, ±0.02 eV)

ion formed: atom; proton affinity (eV)
- N#CCNC(=[OH+])CCl: O; 8.464